Geometry and vibrations (computed, isolated molecules, Å, at the energy minimum):

F/N=C/C=C/[C@@H]1CO1, C5H6FNO:

Frequencies (harmonic, cm-1): 82, 103, 116, 196, 240, 327, 424, 476, 510, 679, 811, 844, 895, 925, 963, 971, 1010, 1069, 1098, 1165, 1174, 1187, 1257, 1278, 1321, 1350, 1430, 1525, 1635, 1706, 3114, 3138, 3155, 3163, 3202, 3216
Zero-point energy: 65.4 kcal/mol
Entropy at 298.15 K (vibrations below 60 cm^-1 counted as 60): 369.8 J/(mol K)
Rotational constants (GHz): 9.046, 0.722, 0.699

14
F/N=C/C=C/[C@@H]1CO1 C5H6FNO
F -0.333 4.247 -0.776
N 0.412 3.115 -0.393
C -0.304 2.077 -0.599
C 0.250 0.778 -0.277
C -0.453 -0.345 -0.463
C 0.065 -1.687 -0.131
C 0.303 -2.083 1.264
O 1.384 -1.746 0.397
H -1.306 2.170 -1.006
H 1.256 0.737 0.118
H -1.454 -0.301 -0.876
H -0.168 -2.474 -0.839
H 0.244 -3.128 1.539
H 0.105 -1.359 2.044

F/N=C/C=C\[C@@H]1CO1, C5H6FNO:

Frequencies (harmonic, cm-1): 54, 111, 137, 189, 288, 332, 342, 540, 549, 638, 795, 852, 854, 935, 952, 961, 1008, 1062, 1097, 1160, 1167, 1194, 1265, 1281, 1318, 1380, 1466, 1527, 1624, 1702, 3113, 3160, 3176, 3179, 3203, 3211
Zero-point energy: 65.5 kcal/mol
Entropy at 298.15 K (vibrations below 60 cm^-1 counted as 60): 370.8 J/(mol K)
Rotational constants (GHz): 6.720, 0.766, 0.720

14
F/N=C/C=C\[C@@H]1CO1 C5H6FNO
F 0.944 3.913 0.453
N 1.134 2.737 1.199
C 0.681 1.752 0.520
C 0.782 0.430 1.110
C 0.333 -0.696 0.536
C -0.338 -0.810 -0.768
C -1.349 -1.853 -0.976
O -0.033 -2.010 -1.494
H 0.243 1.924 -0.455
H 1.253 0.386 2.081
H 0.465 -1.636 1.058
H -0.394 0.070 -1.394
H -2.121 -1.697 -1.718
H -1.599 -2.510 -0.152

F/N=C\C=C/[C@@H]1CO1, C5H6FNO:

Frequencies (harmonic, cm-1): 46, 68, 144, 236, 244, 340, 413, 568, 588, 737, 800, 849, 854, 879, 921, 951, 1011, 1052, 1095, 1160, 1167, 1195, 1270, 1277, 1311, 1377, 1456, 1527, 1645, 1701, 3113, 3163, 3174, 3196, 3212, 3233
Zero-point energy: 65.7 kcal/mol
Entropy at 298.15 K (vibrations below 60 cm^-1 counted as 60): 370.6 J/(mol K)
Rotational constants (GHz): 8.520, 0.781, 0.751

14
F/N=C\C=C/[C@@H]1CO1 C5H6FNO
F 3.220 1.105 -1.760
N 2.883 1.422 -0.428
C 1.715 0.971 -0.160
C 0.819 0.245 -1.041
C -0.378 -0.227 -0.661
C -0.992 -0.109 0.669
C -1.892 -1.163 1.152
O -2.418 0.061 0.654
H 1.435 1.198 0.860
H 1.157 0.087 -2.052
H -0.987 -0.749 -1.390
H -0.494 0.498 1.414
H -2.000 -1.312 2.219
H -2.069 -2.028 0.526